Bonds broken and formed (calculated, isolated molecules, 298.15 K, bond dissociation enthalpies in kJ/mol, ±2 kJ/mol):

CCC(O)COC(C)=O + Cl (hydrogen chloride) → CC(=O)OCC(O)C(C)Cl + [H][H] (hydrogen)
Broken: C-H in CCC(O)COC(C)=O 419.2, Cl-H in Cl (hydrogen chloride) 431.1
Formed: C-Cl in CC(=O)OCC(O)C(C)Cl 356.6, H-H in [H][H] (hydrogen) 435.4
ΔH = 850.3 - 792.0 = 58.3 kJ/mol

CCC(O)CP(=O)(O)O + N (ammonia) → NCC(O)CP(=O)(O)O + C (methane)
Broken: C-C in CCC(O)CP(=O)(O)O 380.3, N-H in N (ammonia) 448.6
Formed: C-N in NCC(O)CP(=O)(O)O 379.7, C-H in C (methane) 438.0
ΔH = 828.9 - 817.7 = 11.2 kJ/mol

CCCC(O)CCN + N (ammonia) → CCCC(O)CN + CN (methylamine)
Broken: C-C in CCCC(O)CCN 359.0, N-H in N (ammonia) 448.6
Formed: C-N in CCCC(O)CN 371.9, C-H in CN (methylamine) 387.8
ΔH = 807.6 - 759.7 = 47.9 kJ/mol